Bond lengths and angles (calculated, gas phase, atoms numbered as in the SMILES, hydrogens last):

N#CCN[C@@]1(O[C@@H]2CC[C@H]3CNC[C@H]3C2)C[C@H](NO)C[C@H]1NO

bond: length (Å)
N1#C2: 1.157
C2-C3: 1.481
C3-N4: 1.446
N4-C5: 1.443
C5-O6: 1.429
O6-C7: 1.439
C7-C8: 1.535
C8-C9: 1.524
C9-C10: 1.528
C10-C11: 1.546
C11-N12: 1.465
N12-C13: 1.465
C13-C14: 1.536
C14-C15: 1.523
C5-C16: 1.535
C16-C17: 1.525
C17-N18: 1.461
N18-O19: 1.439
C17-C20: 1.527
C20-C21: 1.531
C21-N22: 1.453
N22-O23: 1.446
C21-C5: 1.575
C15-C7: 1.525
C14-C10: 1.556
C3-H24: 1.089
C3-H25: 1.089
N4-H26: 1.011
C7-H27: 1.091
C8-H28: 1.092
C8-H29: 1.093
C9-H30: 1.094
C9-H31: 1.091
C10-H32: 1.092
C11-H33: 1.091
C11-H34: 1.090
N12-H35: 1.014
C13-H36: 1.091
C13-H37: 1.089
C14-H38: 1.089
C15-H39: 1.089
C15-H40: 1.095
C16-H41: 1.089
C16-H42: 1.090
C17-H43: 1.089
N18-H44: 1.016
O19-H45: 0.959
C20-H46: 1.094
C20-H47: 1.086
C21-H48: 1.088
N22-H49: 1.017
O23-H50: 0.959

angle: value (degrees)
N1-C2-C3: 176.4
C2-C3-N4: 118.2
C3-N4-C5: 118.4
N4-C5-O6: 114.9
N4-C5-C16: 111.2
N4-C5-C21: 110.4
O6-C5-C16: 104.6
O6-C5-C21: 110.1
C16-C5-C21: 104.9
C5-O6-C7: 117.7
O6-C7-C8: 107.0
O6-C7-C15: 111.3
C8-C7-C15: 111.2
C7-C8-C9: 111.8

N#CCN[C@@]1(O[C@H]2CC[C@@H]3CNC[C@@H]3C2)C[C@@H](NO)C[C@@H]1NO

bond: length (Å)
N1#C2: 1.156
C2-C3: 1.476
C3-N4: 1.454
N4-C5: 1.469
C5-O6: 1.400
O6-C7: 1.437
C7-C8: 1.521
C8-C9: 1.526
C9-C10: 1.526
C10-C11: 1.527
C11-N12: 1.474
N12-C13: 1.475
C13-C14: 1.536
C14-C15: 1.524
C5-C16: 1.535
C16-C17: 1.528
C17-N18: 1.465
N18-O19: 1.429
C17-C20: 1.544
C20-C21: 1.537
C21-N22: 1.463
N22-O23: 1.440
C21-C5: 1.549
C15-C7: 1.519
C14-C10: 1.533
C3-H24: 1.088
C3-H25: 1.090
N4-H26: 1.014
C7-H27: 1.091
C8-H28: 1.089
C8-H29: 1.095
C9-H30: 1.095
C9-H31: 1.091
C10-H32: 1.093
C11-H33: 1.092
C11-H34: 1.090
N12-H35: 1.008
C13-H36: 1.093
C13-H37: 1.091
C14-H38: 1.093
C15-H39: 1.091
C15-H40: 1.093
C16-H41: 1.091
C16-H42: 1.087
C17-H43: 1.092
N18-H44: 1.015
O19-H45: 0.966
C20-H46: 1.093
C20-H47: 1.087
C21-H48: 1.089
N22-H49: 1.016
O23-H50: 0.959

angle: value (degrees)
N1-C2-C3: 178.5
C2-C3-N4: 116.0
C3-N4-C5: 114.9
N4-C5-O6: 109.9
N4-C5-C16: 114.7
N4-C5-C21: 106.4
O6-C5-C16: 107.7
O6-C5-C21: 115.8
C16-C5-C21: 102.4
C5-O6-C7: 117.8
O6-C7-C8: 112.4
O6-C7-C15: 105.7
C8-C7-C15: 110.6
C7-C8-C9: 109.9

CN(C)c1cc(OCc2c(CO)ccc3ccncc23)on1

bond: length (Å)
C1-N2: 1.452
N2-C3: 1.450
N2-C4: 1.367
C4:C5: 1.428
C5:C6: 1.353
C6-O7: 1.329
O7-C8: 1.455
C8-C9: 1.503
C9:C10: 1.380
C10-C11: 1.514
C11-O12: 1.415
C10:C13: 1.424
C13:C14: 1.363
C14:C15: 1.418
C15:C16: 1.411
C16:C17: 1.369
C17:N18: 1.357
N18:C19: 1.315
C19:C20: 1.420
C6:O21: 1.335
O21:N22: 1.419
N22:C4: 1.323
C20:C9: 1.434
C20:C15: 1.412
C1-H23: 1.095
C1-H24: 1.087
C1-H25: 1.086
C3-H26: 1.086
C3-H27: 1.095
C3-H28: 1.087
C5-H29: 1.072
C8-H30: 1.086
C8-H31: 1.084
C11-H32: 1.087
C11-H33: 1.091
O12-H34: 0.966
C13-H35: 1.082
C14-H36: 1.082
C16-H37: 1.082
C17-H38: 1.081
C19-H39: 1.082

angle: value (degrees)
C1-N2-C3: 115.1
C1-N2-C4: 115.9
C3-N2-C4: 117.1
N2-C4-C5: 127.3
N2-C4-N22: 120.5
C5-C4-N22: 112.2
C4-C5-C6: 102.9
C5-C6-O7: 131.2
C5-C6-O21: 111.8
O7-C6-O21: 116.9
C6-O7-C8: 113.2
O7-C8-C9: 110.6
C8-C9-C10: 122.8
C8-C9-C20: 117.7

CN[C@@H]1CCNC[C@@H]1C(=O)O

bond: length (Å)
C1-N2: 1.451
N2-C3: 1.450
C3-C4: 1.529
C4-C5: 1.520
C5-N6: 1.465
N6-C7: 1.464
C7-C8: 1.527
C8-C9: 1.526
C9=O10: 1.203
C9-O11: 1.337
C8-C3: 1.538
C1-H12: 1.088
C1-H13: 1.098
C1-H14: 1.089
N2-H15: 1.011
C3-H16: 1.105
C4-H17: 1.091
C4-H18: 1.090
C5-H19: 1.099
C5-H20: 1.089
N6-H21: 1.011
C7-H22: 1.090
C7-H23: 1.098
C8-H24: 1.090
O11-H25: 0.986

angle: value (degrees)
C1-N2-C3: 113.8
N2-C3-C4: 110.2
N2-C3-C8: 110.5
C4-C3-C8: 111.4
C3-C4-C5: 111.5
C4-C5-N6: 108.9
C5-N6-C7: 110.7
N6-C7-C8: 109.2
C7-C8-C9: 113.3
C7-C8-C3: 109.6
C9-C8-C3: 111.7
C8-C9-O10: 121.7
C8-C9-O11: 116.5
O10-C9-O11: 121.8

CN[C@@H]1CCNC[C@H]1C(=O)O

bond: length (Å)
C1-N2: 1.462
N2-C3: 1.475
C3-C4: 1.527
C4-C5: 1.520
C5-N6: 1.454
N6-C7: 1.455
C7-C8: 1.526
C8-C9: 1.530
C9=O10: 1.204
C9-O11: 1.333
C8-C3: 1.536
C1-H12: 1.091
C1-H13: 1.088
C1-H14: 1.087
N2-H15: 1.011
C3-H16: 1.095
C4-H17: 1.091
C4-H18: 1.093
C5-H19: 1.102
C5-H20: 1.089
N6-H21: 1.010
C7-H22: 1.101
C7-H23: 1.086
C8-H24: 1.095
O11-H25: 0.994

angle: value (degrees)
C1-N2-C3: 116.3
N2-C3-C4: 114.2
N2-C3-C8: 111.2
C4-C3-C8: 110.5
C3-C4-C5: 110.9
C4-C5-N6: 108.3
C5-N6-C7: 111.0
N6-C7-C8: 109.8
C7-C8-C9: 109.1
C7-C8-C3: 110.0
C9-C8-C3: 114.5
C8-C9-O10: 121.9
C8-C9-O11: 116.4
O10-C9-O11: 121.7

CP(C)[C@@H](CC#N)C(=O)O

bond: length (Å)
C1-P2: 1.832
P2-C3: 1.833
P2-C4: 1.875
C4-C5: 1.532
C5-C6: 1.463
C6#N7: 1.156
C4-C8: 1.499
C8=O9: 1.205
C8-O10: 1.347
C1-H11: 1.089
C1-H12: 1.089
C1-H13: 1.090
C3-H14: 1.089
C3-H15: 1.089
C3-H16: 1.090
C4-H17: 1.090
C5-H18: 1.089
C5-H19: 1.089
O10-H20: 0.966

angle: value (degrees)
C1-P2-C3: 99.9
C1-P2-C4: 101.3
C3-P2-C4: 101.6
P2-C4-C5: 108.5
P2-C4-C8: 113.0
C5-C4-C8: 110.3
C4-C5-C6: 111.7
C5-C6-N7: 178.3
C4-C8-O9: 124.9
C4-C8-O10: 112.3
O9-C8-O10: 122.8